## Bond dissociation enthalpy by substituent (calculated, gas phase, 298.15 K, from a machine-learned potential, ±0.6 kcal/mol)

| substituent | molecule | product | bond dissociation enthalpy (kcal/mol) |
| --- | --- | --- | --- |
| acetyl | CC(=O)CC(=O)c1cccc(N)c1 | CC(=O)CC(=O)c1cc[c]c(N)c1 + [H] | 113.2 |
| vinyl | C=CCC(=O)c1cccc(N)c1 | C=CCC(=O)c1cc[c]c(N)c1 + [H] | 113.3 |
| chloro | Nc1cccc(C(=O)CCl)c1 | Nc1[c]ccc(C(=O)CCl)c1 + [H] | 113.3 |
| bromo | Nc1cccc(C(=O)CBr)c1 | Nc1[c]ccc(C(=O)CBr)c1 + [H] | 113.4 |
| hydroxy | Nc1cccc(C(=O)CO)c1 | Nc1[c]ccc(C(=O)CO)c1 + [H] | 113.4 |